Computed conformers of COc1ccc([C@@H](O)C(=O)C[N+](=O)[O-])cc1 (gas phase, atoms numbered as in the SMILES, hydrogens last, machine-learned potential, ±0.4 kJ/mol):

| conformer | shape | ΔE (kJ/mol) |
| --- | --- | --- |
| 1 | C1-O2-C3-C4 1°; C5-C6-C7-O8 133°; C6-C7-O8-H23 127°; C6-C7-C9-O10 -124°; C7-C9-C11-N12 38°; hydrogen bond O8-H···O10 2.00 Å | 0.00 |
| 2 | C1-O2-C3-C4 -179°; C5-C6-C7-O8 144°; C6-C7-O8-H23 121°; C6-C7-C9-O10 -118°; C7-C9-C11-N12 53°; hydrogen bond O8-H···O10 2.00 Å | 1.92 |
| 3 | C1-O2-C3-C4 179°; C5-C6-C7-O8 -45°; C6-C7-O8-H23 119°; C6-C7-C9-O10 -116°; C7-C9-C11-N12 70°; hydrogen bond O8-H···O10 2.01 Å | 3.95 |
| 4 | C1-O2-C3-C4 1°; C5-C6-C7-O8 -10°; C6-C7-O8-H23 171°; C6-C7-C9-O10 91°; C7-C9-C11-N12 -97°; hydrogen bond O8-H···O13 2.10 Å | 4.43 |
| 5 | C1-O2-C3-C4 0°; C5-C6-C7-O8 171°; C6-C7-O8-H23 170°; C6-C7-C9-O10 91°; C7-C9-C11-N12 -97°; hydrogen bond O8-H···O13 2.10 Å | 4.97 |